## Tautomers (computed, isolated molecules, 298.15 K, ±0.4 kcal/mol)

tautomer A,tautomer B,ΔH (A to B) (kcal/mol),ΔG (A to B) (kcal/mol)
COCC(O)OC(C)=O,C=C(O)OC(O)COC,26.6,27.6